Bond lengths and angles (computed, isolated molecules, atoms numbered as in the SMILES, hydrogens last):

**CC(=O)O/N=C\C=C\c1ccc(N)cc1**

bond,length (Å)
C1-C2,1.498
C2=O3,1.198
C2-O4,1.370
O4-N5,1.415
N5=C6,1.285
C6-C7,1.444
C7=C8,1.347
C8-C9,1.455
C9:C10,1.402
C10:C11,1.382
C11:C12,1.401
C12-N13,1.389
C12:C14,1.396
C14:C15,1.386
C15:C9,1.398
C1-H16,1.084
C1-H17,1.087
C1-H18,1.087
C6-H19,1.084
C7-H20,1.079
C8-H21,1.086
C10-H22,1.081
C11-H23,1.082
N13-H24,1.006
N13-H25,1.006
C14-H26,1.082
C15-H27,1.083

angle,value (degrees)
C1-C2-O3,125.3
C1-C2-O4,117.9
O3-C2-O4,116.8
C2-O4-N5,113.7
O4-N5-C6,109.9
N5-C6-C7,128.4
C6-C7-C8,120.2
C7-C8-C9,126.9
C8-C9-C10,123.1
C8-C9-C15,119.2
C10-C9-C15,117.6
C9-C10-C11,121.1
C10-C11-C12,120.7
C11-C12-N13,120.4

**N#CN1CC[C@H](O)CC1=O**

bond,length (Å)
N1#C2,1.159
C2-N3,1.348
N3-C4,1.476
C4-C5,1.514
C5-C6,1.515
C6-O7,1.421
C6-C8,1.518
C8-C9,1.510
C9=O10,1.206
C9-N3,1.397
C4-H11,1.087
C4-H12,1.089
C5-H13,1.089
C5-H14,1.091
C6-H15,1.093
O7-H16,0.959
C8-H17,1.093
C8-H18,1.089

angle,value (degrees)
N1-C2-N3,175.5
C2-N3-C4,116.1
C2-N3-C9,117.0
C4-N3-C9,125.3
N3-C4-C5,110.9
C4-C5-C6,110.1
C5-C6-O7,106.4
C5-C6-C8,109.4
O7-C6-C8,111.3
C6-C8-C9,114.8
C8-C9-O10,122.7
C8-C9-N3,116.2
O10-C9-N3,121.0

**C#CCN (aminomethylacetylene)**

bond,length (Å)
C1#C2,1.206
C2-C3,1.470
C3-N4,1.461
C1-H5,1.061
C3-H6,1.089
C3-H7,1.089
N4-H8,1.012
N4-H9,1.012

angle,value (degrees)
C1-C2-C3,177.9
C2-C3-N4,115.1